Computed isomers of C6H7F2NO3 (gas phase, 298.15 K, from a machine-learned potential, ±0.2 kcal/mol)

| isomer | enthalpy above the lowest of these (kcal/mol) |
| --- | --- |
| C=C[C@H](O/C=C\[N+](=O)[O-])C(F)F | 2.2 |
| C=C[C@H](O/C=C/[N+](=O)[O-])C(F)F | 0.0 |